# Calculated bond lengths and angles (gas phase, atoms numbered as in the SMILES, hydrogens last)

## OCC/C=C\C=C\OC(F)(F)F

bond	length (Å)
O1-C2	1.421
C2-C3	1.518
C3-C4	1.496
C4=C5	1.342
C5-C6	1.451
C6=C7	1.332
C7-O8	1.387
O8-C9	1.345
C9-F10	1.317
C9-F11	1.335
C9-F12	1.335
O1-H13	0.958
C2-H14	1.093
C2-H15	1.094
C3-H16	1.089
C3-H17	1.092
C4-H18	1.082
C5-H19	1.084
C6-H20	1.081
C7-H21	1.080

angle	value (degrees)
O1-C2-C3	107.6
C2-C3-C4	112.0
C3-C4-C5	126.6
C4-C5-C6	126.2
C5-C6-C7	121.4
C6-C7-O8	119.5
C7-O8-C9	115.7
O8-C9-F10	108.0
O8-C9-F11	112.3
O8-C9-F12	112.3
F10-C9-F11	108.7
F10-C9-F12	108.7
F11-C9-F12	106.8

## OCC/C=C/C=C\Oc1ccccc1

bond	length (Å)
O1-C2	1.415
C2-C3	1.526
C3-C4	1.495
C4=C5	1.342
C5-C6	1.450
C6=C7	1.338
C7-O8	1.366
O8-C9	1.374
C9:C10	1.390
C10:C11	1.393
C11:C12	1.388
C12:C13	1.393
C13:C14	1.387
C14:C9	1.391
O1-H15	0.962
C2-H16	1.095
C2-H17	1.088
C3-H18	1.091
C3-H19	1.092
C4-H20	1.087
C5-H21	1.084
C6-H22	1.082
C7-H23	1.082
C10-H24	1.080
C11-H25	1.081
C12-H26	1.080
C13-H27	1.081
C14-H28	1.080

angle	value (degrees)
O1-C2-C3	112.0
C2-C3-C4	111.0
C3-C4-C5	124.0
C4-C5-C6	123.7
C5-C6-C7	124.1
C6-C7-O8	121.1
C7-O8-C9	117.2
O8-C9-C10	122.6
O8-C9-C14	116.4
C10-C9-C14	120.9
C9-C10-C11	119.1
C10-C11-C12	120.6
C11-C12-C13	119.6
C12-C13-C14	120.4

## OCC/C=C\C=C/Oc1ccccc1

bond	length (Å)
O1-C2	1.421
C2-C3	1.518
C3-C4	1.499
C4=C5	1.343
C5-C6	1.451
C6=C7	1.339
C7-O8	1.367
O8-C9	1.373
C9:C10	1.391
C10:C11	1.387
C11:C12	1.393
C12:C13	1.388
C13:C14	1.393
C14:C9	1.390
O1-H15	0.958
C2-H16	1.094
C2-H17	1.094
C3-H18	1.090
C3-H19	1.090
C4-H20	1.083
C5-H21	1.082
C6-H22	1.081
C7-H23	1.082
C10-H24	1.080
C11-H25	1.081
C12-H26	1.080
C13-H27	1.081
C14-H28	1.080

angle	value (degrees)
O1-C2-C3	107.7
C2-C3-C4	111.1
C3-C4-C5	125.5
C4-C5-C6	125.0
C5-C6-C7	123.9
C6-C7-O8	121.3
C7-O8-C9	117.3
O8-C9-C10	116.3
O8-C9-C14	122.8
C10-C9-C14	120.8
C9-C10-C11	119.4
C10-C11-C12	120.5
C11-C12-C13	119.5
C12-C13-C14	120.7